## Conformers of C=CCC(C)(C)NC(=O)c1cccnc1 (computed, isolated molecules, atoms numbered as in the SMILES, hydrogens last, ±0.4 kJ/mol)

conformer	shape	ΔE (kJ/mol)
1	C1-C2-C3-C4 111°; C2-C3-C4-C5 64°; C3-C4-N7-C8 -178°; C4-N7-C8-O9 5°; N7-C8-C10-C11 160°	0.00
2	C1-C2-C3-C4 116°; C2-C3-C4-C5 -65°; C3-C4-N7-C8 58°; C4-N7-C8-O9 1°; N7-C8-C10-C11 160°	2.46
3	C1-C2-C3-C4 115°; C2-C3-C4-C5 174°; C3-C4-N7-C8 58°; C4-N7-C8-O9 1°; N7-C8-C10-C11 -157°	2.57
4	C1-C2-C3-C4 105°; C2-C3-C4-C5 -177°; C3-C4-N7-C8 -56°; C4-N7-C8-O9 -8°; N7-C8-C10-C11 23°	4.93
5	C1-C2-C3-C4 -113°; C2-C3-C4-C5 -57°; C3-C4-N7-C8 63°; C4-N7-C8-O9 1°; N7-C8-C10-C11 158°	5.51